Calculated conformers (isolated molecules, atoms numbered as in the SMILES, hydrogens last, ±0.1 kcal/mol):

CC(=O)c1cncc(NCO)c1/N=C\n1nccc1NN:

| conformer | shape | relative energy (kcal/mol) |
| --- | --- | --- |
| 1 | C1-C2-C4-C5 -15°; C7-C8-N9-C10 22°; C8-N9-C10-O11 -81°; N9-C10-O11-H30 -45°; C8-C12-N13-C14 -114° | 0.00 |
| 2 | C1-C2-C4-C5 140°; C7-C8-N9-C10 -17°; C8-N9-C10-O11 -67°; N9-C10-O11-H30 65°; C8-C12-N13-C14 62° | 0.72 |
| 3 | C1-C2-C4-C5 22°; C7-C8-N9-C10 -159°; C8-N9-C10-O11 53°; N9-C10-O11-H30 -78°; C8-C12-N13-C14 113°; hydrogen bond O11-H···N13 2.07 Å | 1.25 |

CC(=O)c1cncc(NO)c1:

| conformer | shape | relative energy (kcal/mol) |
| --- | --- | --- |
| 1 | C1-C2-C4-C5 -1°; C7-C8-N9-O10 158°; C8-N9-O10-H18 120° | 0.00 |
| 2 | C1-C2-C4-C5 1°; C7-C8-N9-O10 29°; C8-N9-O10-H18 -124° | 0.07 |
| 3 | C1-C2-C4-C5 177°; C7-C8-N9-O10 -159°; C8-N9-O10-H18 -125° | 0.79 |
| 4 | C1-C2-C4-C5 180°; C7-C8-N9-O10 -26°; C8-N9-O10-H18 122° | 1.49 |

19
CC(=O)c1cncc(NO)c1 conformer 1, 0.00 kcal/mol
C -0.5663 3.1793 -0.1158
C -0.9197 1.7724 -0.5227
O -1.8699 1.5449 -1.2432
C -0.0701 0.6488 -0.0205
C 1.0362 0.8567 0.7961
N 1.8026 -0.1385 1.2569
C 1.4773 -1.3751 0.9028
C 0.3876 -1.6893 0.0805
N 0.1987 -3.0338 -0.2949
O -1.1442 -3.2861 -0.6791
C -0.4032 -0.6556 -0.3866
H -1.2896 3.8602 -0.5519
H -0.5745 3.2776 0.9693
H 0.4349 3.4349 -0.4625
H 1.3272 1.8522 1.1010
H 2.1119 -2.1681 1.2834
H 0.3815 -3.6538 0.4836
H -1.0565 -3.5912 -1.5852
H -1.2640 -0.8355 -1.0112

19
CC(=O)c1cncc(NO)c1 conformer 2, 0.07 kcal/mol
C 2.9293 -1.0198 -1.1867
C 2.1471 0.0676 -0.4989
O 2.6791 1.0995 -0.1428
C 0.6874 -0.1462 -0.2599
C 0.0243 -1.3146 -0.6308
N -1.2755 -1.5179 -0.4106
C -1.9670 -0.5477 0.1861
C -1.3957 0.6629 0.5890
N -2.1650 1.7090 1.1344
O -3.3114 1.2154 1.8145
C -0.0417 0.8592 0.3648
H 2.8931 -1.9405 -0.6045
H 3.9587 -0.6950 -1.2955
H 2.5041 -1.2340 -2.1668
H 0.5511 -2.1231 -1.1188
H -3.0149 -0.7349 0.3660
H -1.6308 2.2181 1.8270
H -4.0344 1.6705 1.3766
H 0.4622 1.7717 0.6570

19
CC(=O)c1cncc(NO)c1 conformer 3, 0.79 kcal/mol
C 2.7013 0.5815 0.5912
C 1.9773 -0.7297 0.7577
O 2.5462 -1.7131 1.1844
C 0.5328 -0.7940 0.3775
C -0.1341 -2.0147 0.4696
N -1.4172 -2.1717 0.1393
C -2.0776 -1.0996 -0.2907
C -1.5041 0.1677 -0.4115
N -2.3267 1.2463 -0.7989
O -1.5589 2.3116 -1.3435
C -0.1679 0.3221 -0.0740
H 2.2373 1.3553 1.2028
H 3.7353 0.4507 0.8919
H 2.6579 0.9117 -0.4466
H 0.3993 -2.8873 0.8177
H -3.1205 -1.2460 -0.5495
H -2.9576 0.9597 -1.5365
H -1.8239 3.0615 -0.8059
H 0.3011 1.2880 -0.1750

19
CC(=O)c1cncc(NO)c1 conformer 4, 1.49 kcal/mol
C 0.5375 0.7857 -2.8408
C -0.0027 -0.5097 -2.2896
O -0.3021 -1.4286 -3.0236
C -0.1629 -0.6383 -0.8095
C -0.6678 -1.8295 -0.2799
N -0.8476 -2.0284 1.0220
C -0.5230 -1.0397 1.8617
C -0.0060 0.1809 1.4352
N 0.4190 1.1828 2.3332
O -0.2443 1.0775 3.5852
C 0.1713 0.3827 0.0699
H -0.1126 1.6172 -2.5685
H 0.5962 0.7073 -3.9212
H 1.5280 0.9915 -2.4350
H -0.9310 -2.6368 -0.9481
H -0.6868 -1.2195 2.9133
H 0.1808 2.1002 1.9779
H 0.4822 0.9821 4.2058
H 0.5717 1.3226 -0.2881

CC(=O)c1cncc2nnc(COc3cnn(C#N)n3)nc12:

| conformer | shape | relative energy (kcal/mol) |
| --- | --- | --- |
| 1 | C1-C2-C4-C5 -153°; N10-C11-C12-O13 -177°; C11-C12-O13-C14 -74°; C12-O13-C14-C15 178° | 0.00 |
| 2 | C1-C2-C4-C5 -157°; N10-C11-C12-O13 -180°; C11-C12-O13-C14 73°; C12-O13-C14-C15 -176° | 0.70 |
| 3 | C1-C2-C4-C5 -177°; N10-C11-C12-O13 -18°; C11-C12-O13-C14 -66°; C12-O13-C14-C15 178° | 2.02 |
| 4 | C1-C2-C4-C5 -152°; N10-C11-C12-O13 177°; C11-C12-O13-C14 178°; C12-O13-C14-C15 180° | 2.58 |

CC(=O)c1cnccc1C(=O)Nc1cncnn1:

| conformer | shape | relative energy (kcal/mol) |
| --- | --- | --- |
| 1 | C1-C2-C4-C5 17°; C8-C9-C10-O11 -97°; C9-C10-N12-C13 175°; C10-N12-C13-C14 6° | 0.00 |
| 2 | C1-C2-C4-C5 -37°; C8-C9-C10-O11 31°; C9-C10-N12-C13 177°; C10-N12-C13-C14 2°; hydrogen bond N12-H···O3 1.80 Å | 0.23 |
| 3 | C1-C2-C4-C5 122°; C8-C9-C10-O11 -45°; C9-C10-N12-C13 179°; C10-N12-C13-C14 -4° | 1.61 |

CC(=O)c1cnccc1CNC(=O)O:

| conformer | shape | relative energy (kcal/mol) |
| --- | --- | --- |
| 1 | C1-C2-C4-C5 -20°; C8-C9-C10-N11 -101°; C9-C10-N11-C12 79°; C10-N11-C12-O13 10°; N11-C12-O14-H24 -179°; hydrogen bond N11-H···O3 2.23 Å | 0.00 |
| 2 | C1-C2-C4-C5 -14°; C8-C9-C10-N11 -105°; C9-C10-N11-C12 79°; C10-N11-C12-O13 -170°; N11-C12-O14-H24 178°; hydrogen bond N11-H···O3 2.20 Å | 2.25 |
| 3 | C1-C2-C4-C5 -11°; C8-C9-C10-N11 3°; C9-C10-N11-C12 84°; C10-N11-C12-O13 -4°; N11-C12-O14-H24 -180° | 2.72 |

CC(=O)c1cnccc1/N=C/c1nnc[nH]1:

| conformer | shape | relative energy (kcal/mol) |
| --- | --- | --- |
| 1 | C1-C2-C4-C5 -16°; C8-C9-N10-C11 -60°; N10-C11-C12-N13 -173° | 0.00 |
| 2 | C1-C2-C4-C5 153°; C8-C9-N10-C11 -52°; N10-C11-C12-N13 177° | 0.65 |
| 3 | C1-C2-C4-C5 -159°; C8-C9-N10-C11 -52°; N10-C11-C12-N13 179° | 0.86 |
| 4 | C1-C2-C4-C5 146°; C8-C9-N10-C11 115°; N10-C11-C12-N13 -179° | 1.57 |